Vibrations, calculated (isolated molecules, harmonic)

CC(=O)Cc1ccc(OC(C)=O)s1, C9H10O3S:

Frequencies (harmonic, cm-1): 10, 24, 43, 53, 74, 93, 110, 150, 202, 260, 301, 343, 361, 403, 464, 510, 540, 557, 586, 593, 641, 697, 743, 794, 801, 821, 877, 889, 900, 1015, 1024, 1030, 1065, 1070, 1151, 1195, 1215, 1244, 1248, 1277, 1309, 1375, 1396, 1410, 1462, 1470, 1480, 1483, 1487, 1532, 1603, 1775, 1825, 3043, 3046, 3068, 3112, 3115, 3144, 3167, 3186, 3206, 3285
Zero-point energy: 109.2 kcal/mol
Entropy at 298.15 K (vibrations below 60 cm^-1 counted as 60): 500.8 J/(mol K)
Rotational constants (GHz): 1.927, 0.320, 0.304

CC(=O)Cc1ccc(S(C)(=O)=O)s1, C8H10O3S2:

Frequencies (harmonic, cm-1): 19, 28, 42, 63, 104, 112, 125, 216, 217, 256, 284, 319, 334, 385, 409, 471, 491, 531, 540, 575, 590, 655, 734, 760, 780, 802, 840, 880, 925, 972, 979, 1011, 1038, 1048, 1105, 1140, 1186, 1200, 1246, 1266, 1314, 1354, 1368, 1386, 1399, 1459, 1462, 1468, 1476, 1479, 1487, 1570, 1778, 3044, 3057, 3060, 3114, 3123, 3165, 3168, 3178, 3214, 3232
Zero-point energy: 107.3 kcal/mol
Entropy at 298.15 K (vibrations below 60 cm^-1 counted as 60): 499.3 J/(mol K)
Rotational constants (GHz): 1.703, 0.304, 0.294

CC(=O)Nc1ccc(C#N)s1, C7H6N2OS:

Frequencies (harmonic, cm-1): 40, 66, 82, 104, 137, 180, 292, 322, 338, 444, 476, 483, 510, 553, 576, 606, 622, 702, 721, 770, 792, 893, 980, 1008, 1060, 1061, 1178, 1235, 1257, 1305, 1356, 1408, 1475, 1495, 1502, 1534, 1599, 1758, 2270, 3056, 3131, 3172, 3216, 3237, 3641
Zero-point energy: 75.3 kcal/mol
Entropy at 298.15 K (vibrations below 60 cm^-1 counted as 60): 432.4 J/(mol K)
Rotational constants (GHz): 2.882, 0.539, 0.456

CC(=O)Nc1ccc(C(=O)O)s1, C7H7NO3S:

Frequencies (harmonic, cm-1): 8, 58, 69, 90, 104, 144, 185, 297, 309, 334, 415, 468, 470, 500, 569, 578, 585, 617, 662, 716, 730, 761, 777, 802, 915, 979, 1005, 1051, 1060, 1106, 1196, 1235, 1254, 1306, 1346, 1397, 1409, 1476, 1495, 1498, 1539, 1604, 1759, 1788, 3054, 3128, 3173, 3211, 3235, 3638, 3783
Zero-point energy: 85.6 kcal/mol
Entropy at 298.15 K (vibrations below 60 cm^-1 counted as 60): 457.0 J/(mol K)
Rotational constants (GHz): 2.358, 0.440, 0.371

CC(=O)Nc1ccc(C(F)(F)F)s1, C7H6F3NOS:

Frequencies (harmonic, cm-1): 16, 20, 60, 76, 100, 125, 187, 258, 276, 329, 385, 401, 412, 465, 513, 556, 569, 584, 616, 634, 682, 718, 752, 778, 791, 895, 980, 1005, 1025, 1060, 1082, 1171, 1194, 1239, 1259, 1300, 1334, 1372, 1407, 1475, 1496, 1509, 1558, 1616, 1757, 3055, 3129, 3173, 3213, 3239, 3641
Zero-point energy: 79.3 kcal/mol
Entropy at 298.15 K (vibrations below 60 cm^-1 counted as 60): 472.7 J/(mol K)
Rotational constants (GHz): 1.918, 0.358, 0.319

CC(=O)Nc1ccc(C2CCC2)s1, C10H13NOS:

Frequencies (harmonic, cm-1): 22, 42, 57, 67, 93, 111, 161, 200, 262, 296, 338, 379, 400, 466, 497, 549, 574, 588, 621, 667, 717, 725, 765, 784, 795, 864, 870, 918, 938, 958, 981, 1006, 1013, 1037, 1057, 1068, 1127, 1169, 1204, 1235, 1247, 1255, 1260, 1263, 1276, 1286, 1303, 1357, 1382, 1407, 1476, 1483, 1491, 1496, 1512, 1517, 1569, 1614, 1749, 3042, 3056, 3062, 3066, 3070, 3119, 3125, 3133, 3138, 3163, 3202, 3220, 3642
Zero-point energy: 133.8 kcal/mol
Entropy at 298.15 K (vibrations below 60 cm^-1 counted as 60): 483.2 J/(mol K)
Rotational constants (GHz): 2.225, 0.331, 0.297